**Bond strengths (computed, isolated molecules, 298.15 K, some bonds left out, ±2 kJ/mol)**

**C#CCC(=O)C=CO**

bond  radicals formed                           bond dissociation enthalpy (kJ/mol)
C-C   [C]#C + [CH2]C(=O)C=CO                    492
C-C   C#C[CH2] + O=[C]C=CO                      317
C-C   C#CC[C]=O + [CH]=CO                       455
C-O   [CH]=CC(=O)CC#C + hydroxyl radical, [OH]  503
C-H   [C]#CCC(=O)C=CO + hydrogen atom, [H]      559
C-H   C#C[CH]C(=O)C=CO + hydrogen atom, [H]     351
C-H   C#CCC(=O)[C]=CO + hydrogen atom, [H]      489
O-H   C#CCC(=O)C=C[O] + hydrogen atom, [H]      396

**C#CCC(O)=CC(=O)CC(=O)OC**

bond  radicals formed                                   bond dissociation enthalpy (kJ/mol)
C-C   [C]#C + [CH2]C(O)=CC(=O)CC(=O)OC                  473
C-O   C#CC[C]=CC(=O)CC(=O)OC + hydroxyl radical, [OH]   506
C-C   [CH]=C(O)CC#C + COC(=O)C[C]=O                     461
C-C   C#CCC(O)=C[C]=O + [CH2]C(=O)OC                    346
C-C   C#CCC(O)=CC([CH2])=O + CO[C]=O                    357
C-O   C#CCC(O)=CC(=O)C[C]=O + methoxy radical, C[O]     420
C-O   C#CCC(O)=CC(=O)CC([O])=O + methyl radical, [CH3]  371
C-H   [C]#CCC(O)=CC(=O)CC(=O)OC + hydrogen atom, [H]    560
C-H   C#C[CH]C(O)=CC(=O)CC(=O)OC + hydrogen atom, [H]   342
O-H   C#CCC([O])=CC(=O)CC(=O)OC + hydrogen atom, [H]    399
C-H   C#CCC(O)=[C]C(=O)CC(=O)OC + hydrogen atom, [H]    491
C-H   C#CCC(O)=CC(=O)[CH]C(=O)OC + hydrogen atom, [H]   386
C-H   C#CCC(O)=CC(=O)CC(=O)O[CH2] + hydrogen atom, [H]  418

**C#CCC(O)=CC(=O)CC1CC1**

bond  radicals formed                                bond dissociation enthalpy (kJ/mol)
C-C   [C]#C + [CH2]C(O)=CC(=O)CC1CC1                 473
C-O   C#CC[C]=CC(=O)CC1CC1 + hydroxyl radical, [OH]  510
C-C   [CH]=C(O)CC#C + O=[C]CC1CC1                    457
C-C   C#CCC(O)=C[C]=O + [CH2]C1CC1                   357
C-C   C#CCC(O)=CC([CH2])=O + [CH]1CC1                385
C-H   [C]#CCC(O)=CC(=O)CC1CC1 + hydrogen atom, [H]   559
C-H   C#C[CH]C(O)=CC(=O)CC1CC1 + hydrogen atom, [H]  341
O-H   C#CCC([O])=CC(=O)CC1CC1 + hydrogen atom, [H]   403
C-H   C#CCC(O)=[C]C(=O)CC1CC1 + hydrogen atom, [H]   489
C-H   C#CCC(O)=CC(=O)[CH]C1CC1 + hydrogen atom, [H]  363
C-H   C#CCC(O)=CC(=O)C[C]1CC1 + hydrogen atom, [H]   446
C-H   C#CCC(O)=CC(=O)CC1[CH]C1 + hydrogen atom, [H]  455

**C#CCC(O)=CC(=O)CS(C)=O**

bond  radicals formed                                  bond dissociation enthalpy (kJ/mol)
C-C   [C]#C + [CH2]C(O)=CC(=O)CS(C)=O                  470
C-O   C#CC[C]=CC(=O)CS(C)=O + hydroxyl radical, [OH]   506
C-C   [CH]=C(O)CC#C + CS(=O)C[C]=O                     465
C-C   C#CCC(O)=C[C]=O + [CH2]S(C)=O                    367
C-S   C#CCC(O)=CC([CH2])=O + C[S]=O                    197
C-S   C#CCC(O)=CC(=O)C[S]=O + methyl radical, [CH3]    231
C-H   [C]#CCC(O)=CC(=O)CS(C)=O + hydrogen atom, [H]    560
C-H   C#C[CH]C(O)=CC(=O)CS(C)=O + hydrogen atom, [H]   340
O-H   C#CCC([O])=CC(=O)CS(C)=O + hydrogen atom, [H]    404
C-H   C#CCC(O)=[C]C(=O)CS(C)=O + hydrogen atom, [H]    486
C-H   C#CCC(O)=CC(=O)[CH]S(C)=O + hydrogen atom, [H]   397
C-H   C#CCC(O)=CC(=O)CS([CH2])=O + hydrogen atom, [H]  426